Vibrations (computed, gas phase, harmonic)

O=NO[C@@H]1CCC[C@@H](Cl)C1, C6H10ClNO2:

Vibrational wavenumbers, cm⁻¹: 32, 105, 116, 174, 225, 261, 286, 327, 337, 433, 454, 503, 572, 694, 767, 794, 860, 879, 892, 913, 921, 1005, 1041, 1055, 1076, 1116, 1148, 1178, 1223, 1254, 1286, 1297, 1339, 1359, 1366, 1387, 1393, 1398, 1404, 1479, 1486, 1498, 1507, 1700, 3037, 3039, 3047, 3050, 3077, 3091, 3097, 3101, 3104, 3113
Zero-point energy: 101.9 kcal/mol
Entropy at 298.15 K (vibrations below 60 cm^-1 counted as 60): 409.1 J/(mol K)
Rotational constants (GHz): 1.659, 0.711, 0.562

O=P(O)(O)O[C@@H]1CCC[C@@H](F)C1, C6H12FO4P:

Vibrational wavenumbers, cm⁻¹: 25, 60, 78, 142, 155, 206, 244, 272, 305, 331, 344, 383, 408, 430, 465, 472, 492, 505, 552, 667, 796, 807, 869, 883, 903, 918, 954, 972, 993, 1013, 1045, 1051, 1060, 1074, 1094, 1120, 1153, 1177, 1232, 1271, 1290, 1332, 1346, 1352, 1370, 1387, 1398, 1401, 1416, 1427, 1483, 1490, 1500, 1511, 3036, 3037, 3050, 3050, 3065, 3071, 3099, 3104, 3111, 3114, 3846, 3854
Zero-point energy: 121.6 kcal/mol
Entropy at 298.15 K (vibrations below 60 cm^-1 counted as 60): 457.3 J/(mol K)
Rotational constants (GHz): 1.596, 0.470, 0.430